Conformers (computed, isolated molecules, atoms numbered as in the SMILES, hydrogens last, ±0.4 kJ/mol):

CC(=O)CC1=C[C@H]1c1cccs1

conformer: shape | ΔE (kJ/mol)
1: C1-C2-C4-C5 -79°; C2-C4-C5-C6 -110°; C6-C7-C8-C9 26° | 0.0
2: C1-C2-C4-C5 66°; C2-C4-C5-C6 -139°; C6-C7-C8-C9 174° | 3.5
3: C1-C2-C4-C5 53°; C2-C4-C5-C6 -131°; C6-C7-C8-C9 -9° | 3.7
4: C1-C2-C4-C5 -62°; C2-C4-C5-C6 6°; C6-C7-C8-C9 21° | 4.7
5: C1-C2-C4-C5 170°; C2-C4-C5-C6 121°; C6-C7-C8-C9 17° | 4.9

NC(=O)[C@H](O)/C=C\C(=O)c1ccc(F)cc1

1: H17-N1-C2-O3 -2°; N1-C2-C4-O5 -170°; C2-C4-O5-H20 -7°; C2-C4-C6-C7 -100°; C6-C7-C8-O9 31°; hydrogen bond N1-H···O9 1.94 Å; hydrogen bond O5-H···O3 1.94 Å | 0.0
2: H17-N1-C2-O3 -5°; N1-C2-C4-O5 -18°; C2-C4-O5-H20 169°; C2-C4-C6-C7 -169°; C6-C7-C8-O9 -22°; hydrogen bond O5-H···O9 1.87 Å | 10.3

Cc1cc(/C=N/OC=O)cc(OCOc2coc(F)c2)c1B(O)O

1: C3-C4-C5-N6 0°; C5-N6-O7-C8 -179°; N6-O7-C8-O9 0°; C10-C11-O12-C13 6°; C11-O12-C13-O14 -71° | 0.0
2: C3-C4-C5-N6 1°; C5-N6-O7-C8 179°; N6-O7-C8-O9 0°; C10-C11-O12-C13 -7°; C11-O12-C13-O14 -66° | 11.6
3: C3-C4-C5-N6 0°; C5-N6-O7-C8 179°; N6-O7-C8-O9 0°; C10-C11-O12-C13 -11°; C11-O12-C13-O14 -63° | 13.3
4: C3-C4-C5-N6 1°; C5-N6-O7-C8 -179°; N6-O7-C8-O9 1°; C10-C11-O12-C13 76°; C11-O12-C13-O14 71° | 13.7
5: C3-C4-C5-N6 -1°; C5-N6-O7-C8 180°; N6-O7-C8-O9 -180°; C10-C11-O12-C13 -84°; C11-O12-C13-O14 78° | 28.5

Cc1cc(/C=N\OC=O)cc(OCOc2coc(F)c2)c1B(O)O

1: C3-C4-C5-N6 -170°; C5-N6-O7-C8 180°; N6-O7-C8-O9 -179°; C10-C11-O12-C13 -2°; C11-O12-C13-O14 70° | 0.0
2: C3-C4-C5-N6 -157°; C5-N6-O7-C8 175°; N6-O7-C8-O9 -178°; C10-C11-O12-C13 26°; C11-O12-C13-O14 -81° | 17.8
3: C3-C4-C5-N6 -8°; C5-N6-O7-C8 -179°; N6-O7-C8-O9 -1°; C10-C11-O12-C13 88°; C11-O12-C13-O14 -67° | 19.4
4: C3-C4-C5-N6 -172°; C5-N6-O7-C8 175°; N6-O7-C8-O9 -1°; C10-C11-O12-C13 -3°; C11-O12-C13-O14 -67° | 20.6
5: C3-C4-C5-N6 179°; C5-N6-O7-C8 -179°; N6-O7-C8-O9 -180°; C10-C11-O12-C13 7°; C11-O12-C13-O14 177° | 23.4

N[C@H]1CCN(C=O)C(=O)C1

1: H11-N1-C2-C3 63°; C4-N5-C6-O7 -3° | 0.0
2: H11-N1-C2-C3 65°; C4-N5-C6-O7 1° | 1.0
3: H11-N1-C2-C3 -68°; C4-N5-C6-O7 -1° | 5.6
4: H11-N1-C2-C3 -176°; C4-N5-C6-O7 3° | 7.2
5: H11-N1-C2-C3 -57°; C4-N5-C6-O7 3° | 12.4

COCC(=S)CS(C)(=O)=O

1: C1-O2-C3-C4 164°; O2-C3-C4-S5 152°; C3-C4-C6-S7 -77°; C4-C6-S7-C8 -73° | 0.0
2: C1-O2-C3-C4 -162°; O2-C3-C4-S5 -146°; C3-C4-C6-S7 73°; C4-C6-S7-C8 -179° | 7.8